Calculated electron affinities of radicals (isolated molecules, 298.15 K, machine-learned potential, ±2 kJ/mol)

radical: anion | electron affinity (kJ/mol)
- [CH2]S(=O)C=CC(=C)CO: C=C(C=CS([CH2-])=O)CO | 201
- C=C(C=CS(C)=O)C[O]: C=C(C=CS(C)=O)C[O-] | 250
- C[N]c1ccc(N)nn1: C[N-]c1ccc(N)nn1 | 179
- CNc1ccc([NH])nn1: CNc1ccc([NH-])nn1 | 180